# Geometry (computed, isolated molecules, Å, at the energy minimum)

## C#Cc1ccc(NC(=O)N[C@@]23C[C@@H]([Si](C)(C)C)CC[C@@H]2S3)nn1, C16H22N4OSSi

Rotational constants (GHz): 0.443, 0.092, 0.090

45
C16H22N4OSSi
C 3.9842 4.0353 2.2636
H -2.6116 -1.6002 1.0730
O 0.0760 -0.7796 2.4275
H -3.7519 -2.7879 -3.4217
H 0.6726 1.8806 0.8334
H 0.4558 -3.2290 -3.9555
H 0.2700 -1.4815 -4.0870
H -2.5814 -3.6789 -4.3908
H 1.0300 -2.1843 -2.6587
C -1.4299 -3.8667 -1.3487
C -2.7557 -2.7395 -3.8636
H -3.8603 -0.1792 -1.3098
C 4.7433 5.2226 2.0161
H -2.3968 -3.9793 -0.8559
C 2.4927 1.8550 2.6244
H -4.0927 -0.6541 1.0291
N 2.9709 3.7841 1.4418
C -3.0934 -0.7373 0.6014
C 4.3148 3.1861 3.3390
H -3.6776 -1.9014 -1.0842
C -2.2614 0.4593 0.9820
C 3.5548 2.0698 3.5263
C 5.4086 6.2138 1.8471
N 0.1491 1.0420 1.0595
H 3.7462 1.3728 4.3299
H -1.2089 -4.8065 -1.8579
C 0.2335 -2.3217 -3.3914
S -2.1708 1.9115 -0.1318
H 5.1463 3.4284 3.9834
Si -1.4410 -2.4459 -2.5669
H 0.1774 -0.0878 -1.3747
C -0.9737 0.6123 0.2795
H -0.6759 -3.7256 -0.5726
C 0.5831 0.2719 2.0753
C -1.8287 -0.8468 -1.6522
H -2.7584 -1.9379 -4.6038
N 1.7057 0.7375 2.7822
H -0.2713 -1.2966 -0.1820
H 1.9446 0.1090 3.5301
C -0.6490 -0.4427 -0.7570
H 5.9817 7.0924 1.6825
H -2.2607 0.7340 2.0282
H -1.9281 -0.0622 -2.4081
C -3.1907 -0.9388 -0.9075
N 2.2287 2.6932 1.6264

## CC(=O)Nc1cnc(F)[nH]1, C5H6FN3O

Rotational constants (GHz): 3.545, 0.776, 0.639

16
C5H6FN3O
N 0.3649 -0.7623 1.4549
C 1.4480 -1.1217 2.1804
H -2.7661 1.5845 -1.5195
H 0.5191 0.8291 -1.4274
H -0.6210 -0.8949 1.6219
F 1.2790 -1.7499 3.3239
O -1.9405 -0.2158 0.2340
C 0.8779 -0.1404 0.3404
H -1.2931 1.4756 -2.5060
H 2.9820 0.2220 -0.1976
H -2.4394 0.1249 -2.4431
N 0.0559 0.3801 -0.6589
C -1.9769 0.9230 -1.8661
C -1.3054 0.3130 -0.6657
N 2.5805 -0.8007 1.6584
C 2.2351 -0.1665 0.4704

## C#Cc1ccc(NN)c(C#C)c1, C10H8N2

Rotational constants (GHz): 1.596, 0.643, 0.460

20
C10H8N2
H -2.1668 1.1475 0.5047
C 3.3009 -0.0279 1.4481
C -0.4442 -0.8859 -1.5988
C -0.6238 -1.6546 -2.7898
H 4.2356 0.0007 1.9510
C -1.3332 0.5893 0.1055
H -1.3891 2.6234 2.2565
C -0.0921 0.6393 0.7454
N 0.1269 1.4157 1.8648
C 0.9823 -0.0967 0.1978
N -0.9378 1.8258 2.6828
C -1.5035 -0.1604 -1.0474
C 0.7963 -0.8435 -0.9609
H -1.6246 1.0832 2.7679
H -0.9078 -2.8702 -4.6841
C 2.2507 -0.0720 0.8525
H 0.9460 1.1753 2.3980
C -0.7756 -2.3022 -3.7975
H 1.6284 -1.4014 -1.3646
H -2.4686 -0.1853 -1.5322

## O=C=C(COc1ccccc1)c1ccco1, C13H10O3

Rotational constants (GHz): 0.923, 0.338, 0.291

26
C13H10O3
H 3.2783 3.3689 -1.3639
C -0.4499 -1.8998 -1.6790
H -3.6011 -1.9404 0.5381
C 0.5732 0.7633 1.4404
H -3.7729 -2.5531 -1.8536
C 2.2464 1.6893 -0.2699
H 1.6200 4.8959 0.1795
C 2.5574 3.0401 -0.6374
C 1.0418 -0.6652 1.3916
C -2.7212 -1.9336 -0.0895
O 0.9000 -1.2514 0.1076
H -1.7319 -2.5263 -3.2669
H 2.1135 -0.6915 1.5776
C 1.7538 3.8336 0.1065
C -0.3581 -1.5582 -0.3298
C -1.6726 -2.2602 -2.2211
O -1.4103 1.2975 2.8319
H 0.5472 -1.2669 2.1548
H 2.6565 0.7808 -0.6724
H 0.4483 -1.8779 -2.2792
C -1.4958 -1.5735 0.4711
C -2.8190 -2.2771 -1.4289
H -1.4573 -1.3200 1.5188
C -0.4869 1.0700 2.1688
C 1.2780 1.7775 0.6800
O 0.9624 3.0781 0.9248

## CO[C@@](C)(CN(C)CC(=O)O)c1[nH]nnc1C(N)=O, C10H17N5O4

Rotational constants (GHz): 0.561, 0.252, 0.230

36
C10H17N5O4
N -0.6638 -1.4768 0.4322
C -1.5154 -2.7649 2.3431
C 2.3728 0.6637 -0.6220
C -0.7229 -1.5450 1.8803
H -1.6630 2.5058 -3.7153
C -1.8909 -0.9343 -0.1408
H 0.5203 -1.1410 -1.2351
H 3.1095 -0.0756 -0.3104
H -2.7271 -1.5740 0.1436
N -1.3902 3.1487 -0.2001
H -1.0135 1.3540 -4.8612
H -1.1787 -3.3487 0.6260
H -0.3446 2.4191 1.4102
N -1.0662 1.7277 -3.9327
O -1.9754 -2.8694 3.4453
H 3.1553 0.7469 1.9179
C 0.5818 -1.0120 -0.1547
C 0.0425 1.4461 -0.4092
O 1.1189 0.7287 1.4941
H -1.1551 -0.6602 2.3539
H 2.0404 0.3479 3.2390
H 1.3795 -1.6659 0.2051
N -0.5250 2.3359 0.4238
C 2.2435 0.2110 2.1808
C -0.3480 1.1390 -2.9563
N -1.3907 2.7988 -1.4494
H 2.7526 1.6608 -0.4030
C 1.0428 0.4414 0.0914
O 0.3822 0.1735 -3.1362
H 2.2180 0.5651 -1.6940
H 2.3912 -0.8530 1.9873
O -1.6061 -3.7289 1.4189
H -1.8138 -0.9331 -1.2262
H -2.1177 0.0811 0.2000
H 0.2816 -1.6718 2.2821
C -0.5248 1.7596 -1.6286

## Cc1ccc([C@@H]2CCC=C2F)cc1, C12H13F

Rotational constants (GHz): 1.926, 0.433, 0.414

26
C12H13F
H 1.4313 -3.5190 3.0206
C 0.4290 0.0723 -0.0518
H -0.1972 -3.9743 2.5135
H 1.2947 1.8149 -0.8957
F 0.1594 0.2938 -2.9948
C -1.2157 2.1529 -2.4832
H -1.3336 -2.7338 0.6855
C 0.7720 -3.6257 2.1612
C 1.5821 -0.2240 0.6679
H -1.7022 2.2397 -3.4421
C -0.2980 1.2444 -2.1738
H -0.9365 4.0617 -1.5442
H 2.5908 -1.6138 1.9507
C 0.2983 1.3709 -0.8037
C 1.6860 -1.4062 1.3939
C -0.5102 -2.0310 0.6869
C -0.6891 2.3743 -0.1618
C 0.6438 -2.3294 1.4127
H 1.1887 -4.4022 1.5185
H -0.1916 3.0576 0.5228
H 2.4079 0.4763 0.6626
C -1.4000 3.0964 -1.3271
H -2.4483 3.2901 -1.1020
H -1.5218 -0.6423 -0.5927
H -1.4223 1.8058 0.4097
C -0.6175 -0.8496 -0.0336